# Reaction thermochemistry (computed, isolated molecules, 298.15 K, machine-learned potential, ±0.03 eV)

reaction: type | reaction enthalpy (eV) | Gibbs energy of reaction (eV)
CCC=CC(=O)C[N+](=O)[O-] + ClCl = O=C(C=CCCCl)C[N+](=O)[O-] + Cl: chlorination of a saturated carbon | -1.183 | -1.149
CCC=CC(=O)Cc1ccccc1 + ClCl = O=C(C=CCCCl)Cc1ccccc1 + Cl: chlorination of a saturated carbon | -1.240 | -1.194
CCCC(=O)C=CCC(=O)O + NO = CCCC(C=CCC(=O)O)=NO + O: oxime formation | -0.514 | -0.429
CCCC(=O)C=CCC(=O)OC + O = CCCC(O)(O)C=CCC(=O)OC: hydration of the carbonyl group | -0.104 | 0.395
CCCC(=O)C=CCC(N)=O + NO = CCCC(C=CCC(N)=O)=NO + O: oxime formation | -0.423 | -0.382
CCCC(=O)C=CCC1CC1 + Cl = CCCC(=O)C(Cl)CCC1CC1: addition of hydrogen chloride to the C=C bond | -0.494 | -0.019